Reaction enthalpies from bond strengths, computed (isolated molecules, 298.15 K, bond dissociation enthalpies in kJ/mol, ±2 kJ/mol):

N=C(N)CC1CC1 + hydrogen peroxide, OO → N=C(O)CC1CC1 + hydroxylamine, NO: ΔH -104.8 kJ/mol
  broken: C-N in N=C(N)CC1CC1 423.2, O-O in hydrogen peroxide, OO 209.5
  formed: C-O in N=C(O)CC1CC1 471.6, N-O in hydroxylamine, NO 265.9

CC(C)c1csc(-c2ccccc2)n1 + chloromethane, CCl → isobutane, CC(C)C + Clc1csc(-c2ccccc2)n1: ΔH 14.1 kJ/mol
  broken: C-C in CC(C)c1csc(-c2ccccc2)n1 439.3, C-Cl in chloromethane, CCl 349.7
  formed: C-C in isobutane, CC(C)C 369.2, C-Cl in Clc1csc(-c2ccccc2)n1 405.7